Bond dissociation enthalpies, computed (isolated molecules, 298.15 K, ±0.019 eV):

Cc1nsnc1C#N:

bond: radicals formed; bond dissociation enthalpy (eV)
C-H: [CH2]c1nsnc1C#N + [H]; 3.999
C-C: [CH3] + N#Cc1[c]nsn1; 4.735
C-C: Cc1[c]nsn1 + [C]#N; 5.647

CCN=NC:

C-N: CCN=[N] + [CH3]; 2.306
C-N: [CH2]C + CN=[N]; 2.339
C-C: [CH3] + [CH2]N=NC; 3.401
C-H: C[CH]N=NC + [H]; 3.668
C-H: [CH2]N=NCC + [H]; 3.865
C-H: [CH2]CN=NC + [H]; 4.434

COC=C[N+](=O)[O-]:

C-O: [CH3] + [O]C=C[N+](=O)[O-]; 2.983
C-N: [CH]=COC + O=[N+][O-]; 3.172
C-H: [CH2]OC=C[N+](=O)[O-] + [H]; 4.336
C-O: C[O] + [CH]=C[N+](=O)[O-]; 4.530
C-H: CO[C]=C[N+](=O)[O-] + [H]; 4.882
C-H: COC=[C][N+](=O)[O-] + [H]; 5.088